## Calculated deprotonation enthalpies (gas phase, 298.15 K, from a machine-learned potential, ±0.5 kcal/mol)

### CS(=O)(=O)N1CCC(Br)CC1

ion formed,atom,deprotonation enthalpy (kcal/mol)
[CH2-]S(=O)(=O)N1CCC(Br)CC1,C,361.3

### NCCNC(=O)C(CCl)c1ccccc1

ion formed,atom,deprotonation enthalpy (kcal/mol)
NCC[N-]C(=O)C(CCl)c1ccccc1,N,348.8

### Oc1ccc2ccc(F)nc2c1

ion formed,atom,deprotonation enthalpy (kcal/mol)
[O-]c1ccc2ccc(F)nc2c1,O,336.7

### O=C(Cc1ccc(F)cc1)OO

ion formed,atom,deprotonation enthalpy (kcal/mol)
O=C([CH-]c1ccc(F)cc1)OO,C,340.4
O=C(Cc1ccc(F)cc1)O[O-],O,346.8

### ONC1CCCC1C(F)F

ion formed,atom,deprotonation enthalpy (kcal/mol)
[O-]NC1CCCC1C(F)F,O,366.9
O[N-]C1CCCC1C(F)F,N,378.7

### O=S(=O)(O)Oc1ccc(CO)o1

ion formed,atom,deprotonation enthalpy (kcal/mol)
O=S(=O)([O-])Oc1ccc(CO)o1,O,300.8

### COC(=O)c1ncc(CO)cn1

ion formed,atom,deprotonation enthalpy (kcal/mol)
COC(=O)c1ncc(C[O-])cn1,O,356.1

### CC(=O)Nc1cccc(C(C)=O)n1

ion formed,atom,deprotonation enthalpy (kcal/mol)
CC(=O)[N-]c1cccc(C(C)=O)n1,N,344.3
[CH2-]C(=O)c1cccc(NC(C)=O)n1,C,359.4
[CH2-]C(=O)Nc1cccc(C(C)=O)n1,C,359.8

### CC(=O)NCCc1cccc(OC(C)=O)c1

ion formed,atom,deprotonation enthalpy (kcal/mol)
[CH2-]C(=O)Oc1cccc(CCNC(C)=O)c1,C,351.7
CC(=O)[N-]CCc1cccc(OC(C)=O)c1,N,357.8
[CH2-]C(=O)NCCc1cccc(OC(C)=O)c1,C,372.8